Computed electron affinities of radicals (gas phase, 298.15 K, ±2 kJ/mol):

radical,anion,electron affinity (kJ/mol)
[NH]Cc1ccc(C(N)=O)nc1,[NH-]Cc1ccc(C(N)=O)nc1,139.8
[NH]c1ccc(C2COO2)cc1,[NH-]c1ccc(C2COO2)cc1,203.9
[NH]C(=O)c1ccc(CN)cn1,[NH-]C(=O)c1ccc(CN)cn1,285.9